Tautomeric equilibria (calculated, gas phase, 298.15 K, from a machine-learned potential, ±1.2 kJ/mol):

tautomer A: tautomer B, ΔH (A to B) (kJ/mol), ΔG (A to B) (kJ/mol)
CCC(O)=C=O: CC=C(O)C=O, -89.5, -86.4
CCC(O)=C=O: CCC(=O)C=O, -87.4, -87.2